Tautomeric equilibria, computed (isolated molecules, 298.15 K, ±2 kJ/mol)

tautomer A: tautomer B, ΔH (A to B) (kJ/mol), ΔG (A to B) (kJ/mol)
COCNS(=O)(=O)C=[N+]([O-])O: COCNS(=O)(=O)C[N+](=O)[O-], -57, -55
COCS(=O)(=O)NC=C(N)O: COCS(=O)(=O)NCC(N)=O, -99, -99
COCS(=O)(=O)NCC(=N)O: COCS(=O)(=O)NCC(N)=O, -55, -56